Bond dissociation enthalpy by substituent (computed, gas phase, 298.15 K, machine-learned potential, ±0.02 eV)

substituent,molecule,product,bond dissociation enthalpy (eV)
methyl,CCNC(=O)NCS,[CH2]C + [NH]C(=O)NCS,3.966
methoxycarbonyl,COC(=O)CNC(=O)NCS,[CH2]C(=O)OC + [NH]C(=O)NCS,3.798
aminomethyl,NCCNC(=O)NCS,[CH2]CN + [NH]C(=O)NCS,3.995
tert-butyl,CC(C)(C)CNC(=O)NCS,[CH2]C(C)(C)C + [NH]C(=O)NCS,4.037
methylsulfonyl,CS(=O)(=O)CNC(=O)NCS,[CH2]S(C)(=O)=O + [NH]C(=O)NCS,4.148
carboxy,O=C(O)CNC(=O)NCS,[CH2]C(=O)O + [NH]C(=O)NCS,3.786
nitro,O=C(NCS)NC[N+](=O)[O-],[NH]C(=O)NCS + [CH2][N+](=O)[O-],4.049
isopropyl,CC(C)CNC(=O)NCS,[CH2]C(C)C + [NH]C(=O)NCS,3.991
acetyl,CC(=O)CNC(=O)NCS,[CH2]C(C)=O + [NH]C(=O)NCS,3.753
methoxy,COCNC(=O)NCS,[CH2]OC + [NH]C(=O)NCS,4.041
hydroxy,O=C(NCO)NCS,[NH]C(=O)NCS + [CH2]O,4.106
chloro,O=C(NCS)NCCl,[NH]C(=O)NCS + [CH2]Cl,3.941
fluoro,O=C(NCF)NCS,[NH]C(=O)NCS + [CH2]F,4.223
trifluoromethyl,O=C(NCS)NCC(F)(F)F,[NH]C(=O)NCS + [CH2]C(F)(F)F,4.019
cyano,N#CCNC(=O)NCS,[CH2]C#N + [NH]C(=O)NCS,3.496
carbamoyl,NC(=O)CNC(=O)NCS,[CH2]C(N)=O + [NH]C(=O)NCS,3.804
bromo,O=C(NCS)NCBr,[NH]C(=O)NCS + [CH2]Br,3.996
hydroxymethyl,O=C(NCS)NCCO,[NH]C(=O)NCS + [CH2]CO,4.038
benzyl,O=C(NCS)NCCc1ccccc1,[NH]C(=O)NCS + [CH2]Cc1ccccc1,4.031
acetoxy,CC(=O)OCNC(=O)NCS,[CH2]OC(C)=O + [NH]C(=O)NCS,4.156
ethynyl,C#CCNC(=O)NCS,C#C[CH2] + [NH]C(=O)NCS,3.381
methylthio,CSCNC(=O)NCS,[CH2]SC + [NH]C(=O)NCS,3.688
amino,NCNC(=O)NCS,[CH2]N + [NH]C(=O)NCS,3.805
cyclopropyl,O=C(NCS)NCC1CC1,[NH]C(=O)NCS + [CH2]C1CC1,3.868
phenyl,O=C(NCS)NCc1ccccc1,[NH]C(=O)NCS + [CH2]c1ccccc1,3.420
vinyl,C=CCNC(=O)NCS,[CH2]C=C + [NH]C(=O)NCS,3.334
mercapto,O=C(NCS)NCS,[NH]C(=O)NCS + [CH2]S,3.761
ethyl,CCCNC(=O)NCS,[CH2]CC + [NH]C(=O)NCS,3.986
dimethylamino,CN(C)CNC(=O)NCS,[CH2]N(C)C + [NH]C(=O)NCS,3.827
acetamido,CC(=O)NCNC(=O)NCS,[CH2]NC(C)=O + [NH]C(=O)NCS,3.904
formyl,O=CCNC(=O)NCS,[CH2]C=O + [NH]C(=O)NCS,3.705
H,CNC(=O)NCS,[CH3] + [NH]C(=O)NCS,3.917

substituent,molecule,product,bond dissociation enthalpy (eV)
H,COC(=N)CCCO,[CH3] + N=C([O])CCCO,3.368
methoxy,COCOC(=N)CCCO,[CH2]OC + N=C([O])CCCO,3.497
difluoromethyl,N=C(CCCO)OCC(F)F,N=C([O])CCCO + [CH2]C(F)F,3.467
allyl,C=CCCOC(=N)CCCO,[CH2]CC=C + N=C([O])CCCO,3.476
4-cyanophenyl,N#Cc1ccc(COC(=N)CCCO)cc1,[CH2]c1ccc(C#N)cc1 + N=C([O])CCCO,2.905
cyclobutyl,N=C(CCCO)OCC1CCC1,N=C([O])CCCO + [CH2]C1CCC1,3.392

substituent,molecule,product,bond dissociation enthalpy (eV)
cyclopropyl,Sc1cc(C2CC2)no1,Sc1[c]c(C2CC2)no1 + [H],5.271
tert-butyl,CC(C)(C)c1cc(S)on1,CC(C)(C)c1[c]c(S)on1 + [H],5.245
isopropyl,CC(C)c1cc(S)on1,CC(C)c1[c]c(S)on1 + [H],5.261
hydroxymethyl,OCc1cc(S)on1,OCc1[c]c(S)on1 + [H],5.305
aminomethyl,NCc1cc(S)on1,NCc1[c]c(S)on1 + [H],5.283
nitro,O=[N+]([O-])c1cc(S)on1,O=[N+]([O-])c1[c]c(S)on1 + [H],5.393
ethyl,CCc1cc(S)on1,CCc1[c]c(S)on1 + [H],5.269
benzyl,Sc1cc(Cc2ccccc2)no1,Sc1[c]c(Cc2ccccc2)no1 + [H],5.291
acetoxy,CC(=O)Oc1cc(S)on1,CC(=O)Oc1[c]c(S)on1 + [H],5.294